A relaxed molecule, computed positions (Å). Atoms in the order of the SMILES, hydrogens last

Positions:
C1 -2.079 1.691 2.852
C2 -1.388 0.671 1.977
O3 -1.338 -0.508 2.273
N4 -0.812 1.206 0.856
C5 -0.045 0.568 -0.135
C6 0.474 1.373 -1.151
C7 1.241 0.811 -2.157
C8 1.499 -0.556 -2.161
C9 0.984 -1.367 -1.154
C10 1.225 -2.851 -1.162
C11 0.211 -0.802 -0.138
H12 -2.566 2.474 2.273
H13 -2.813 1.178 3.464
H14 -1.343 2.154 3.509
H15 -0.927 2.197 0.733
H16 0.278 2.439 -1.146
H17 1.643 1.440 -2.938
H18 2.103 -0.991 -2.946
H19 0.391 -3.374 -1.632
H20 2.127 -3.099 -1.718
H21 1.326 -3.236 -0.150
H22 -0.189 -1.417 0.651

SMILES: CC(=O)Nc1cccc(C)c1